## Conformers, computed (isolated molecules, atoms numbered as in the SMILES, hydrogens last, ±0.004 eV)

### C(#C[C@@H]1CCC[C@H]2NCC[C@@H]12)c1ccccc1

conformer	shape	ΔE (eV)
1	C2 on C3 equatorial; N8 on C7 axial; C10 on C11 equatorial	0.000
2	C2 on C3 axial; N8 on C7 equatorial; C10 on C11 axial	0.032
3	differs in other angles	0.121
4	differs in other angles	0.121
5	differs in other angles	0.137

### C(#C[C@@H]1CCC[C@@H]2SCCC[C@@H]12)[C@@H]1CCCSCC1

conformer	shape	ΔE (eV)
1	C2 on C3 equatorial; S8 on C7 equatorial; C11 on C12 equatorial; C6 on C7 equatorial; C3 on C12 equatorial	0.000
2	C2 on C3 equatorial; S8 on C7 equatorial; C11 on C12 equatorial; C6 on C7 equatorial; C3 on C12 equatorial	0.049
3	C2 on C3 equatorial; S8 on C7 equatorial; C11 on C12 equatorial; C6 on C7 equatorial; C3 on C12 equatorial	0.081
4	differs in other angles	0.271
5	differs in other angles	0.337

### C(#C[C@@H]1CCC[C@@H]2SCCC[C@@H]12)[C@H]1CCCSCC1

conformer	shape	ΔE (eV)
1	C2 on C3 equatorial; S8 on C7 equatorial; C11 on C12 equatorial; C6 on C7 equatorial; C3 on C12 equatorial	0.000
2	C2 on C3 equatorial; S8 on C7 equatorial; C11 on C12 equatorial; C6 on C7 equatorial; C3 on C12 equatorial	0.026
3	differs in other angles	0.217
4	differs in other angles	0.239
5	differs in other angles	0.318

### C(#C[C@@H]1CCC[C@@H]2SCCC[C@H]12)[C@H]1CCCSCC1

conformer	shape	ΔE (eV)
1	C2 on C3 equatorial; S8 on C7 equatorial; C11 on C12 axial; C6 on C7 axial; C3 on C12 equatorial	0.000
2	differs in other angles	0.232
3	differs in other angles	0.237

### C(#CC1CCCCC1)c1ccccn1

conformer	shape	ΔE (eV)
1	C2 on C3 axial	0.000
2	differs in other angles	0.266
3	differs in other angles	0.267

### C(#CC1CCCCC1)c1ccncc1

conformer	shape	ΔE (eV)
1	C2 on C3 equatorial	0.000
2	differs in other angles	0.266
3	differs in other angles	0.268